# Vibrations (calculated, gas phase, harmonic)

## CO[C@@]1(N(C#N)C(=O)c2nnsn2)CC[C@H](Cl)[C@H]1NO, C9H11ClN6O3S

Harmonic vibrations (cm^-1): 19, 29, 33, 54, 75, 94, 108, 128, 150, 156, 168, 198, 205, 222, 238, 245, 288, 331, 347, 363, 400, 409, 424, 452, 478, 505, 529, 552, 591, 608, 618, 627, 699, 716, 761, 798, 811, 839, 865, 878, 884, 912, 958, 987, 1003, 1032, 1052, 1092, 1117, 1152, 1163, 1178, 1185, 1193, 1204, 1214, 1235, 1247, 1275, 1294, 1310, 1342, 1353, 1363, 1370, 1381, 1390, 1480, 1483, 1494, 1496, 1509, 1512, 1515, 1781, 2286, 3025, 3060, 3067, 3095, 3115, 3124, 3131, 3139, 3162, 3498, 3825
Zero-point energy: 584.4 kJ/mol
Entropy at 298.15 K (vibrations below 60 cm^-1 counted as 60): 597.4 J/(mol K)
Rotational constants (GHz): 0.523, 0.177, 0.169

## O=[N+]([O-])C(F)(F)c1nn[nH]n1, C2HF2N5O2

Harmonic vibrations (cm^-1): 29, 43, 105, 179, 276, 294, 381, 395, 426, 518, 629, 650, 730, 737, 793, 834, 993, 1047, 1072, 1124, 1196, 1226, 1257, 1287, 1374, 1384, 1497, 1571, 1657, 3649
Zero-point energy: 163.6 kJ/mol
Entropy at 298.15 K (vibrations below 60 cm^-1 counted as 60): 394.4 J/(mol K)
Rotational constants (GHz): 2.177, 0.872, 0.829